## Heats of reaction (computed, isolated molecules, 298.15 K, ±0.03 eV)

| reaction | type | ΔH (eV) |
| --- | --- | --- |
| N#CCC(=O)NCC(=O)O + CN (methylamine) = CNC(=O)CNC(=O)CC#N + O (water) | condensation of the acid with methylamine | -0.350 |
| N#CCC(=O)NCC(=O)O + C (methane) = CC#N (acetonitrile) + CC(=O)NCC(=O)O | exchange of groups with methane | -0.028 |
| N#CCC(=O)NCC(=O)O + O (water) = N#CCC(=O)O + NCC(=O)O (glycine) | hydrolysis of the C(=O)-N bond | 0.372 |
| N#CCC(=O)NCC(=O)O + O (water) = NC(=O)CC(=O)NCC(=O)O | addition of water to the C≡N bond | -0.906 |